Geometry and vibrations of N#C[C@](O)(CO)c1ccc(F)cc1, C9H8FNO2 (computed, isolated molecules, Å, at the energy minimum):

Vibrational wavenumbers, cm⁻¹: 28, 75, 110, 119, 170, 206, 244, 312, 326, 369, 395, 415, 422, 458, 466, 529, 543, 594, 616, 642, 730, 740, 832, 834, 855, 919, 957, 970, 986, 1035, 1076, 1102, 1118, 1146, 1180, 1228, 1258, 1271, 1324, 1330, 1369, 1404, 1414, 1445, 1495, 1554, 1645, 1660, 2279, 3057, 3131, 3184, 3212, 3220, 3225, 3755, 3816
Zero-point energy: 98.4 kcal/mol
Entropy at 298.15 K (vibrations below 60 cm^-1 counted as 60): 445.5 J/(mol K)
Rotational constants (GHz): 1.765, 0.448, 0.407

21
C9H8FNO2
H -1.048 -3.064 -1.503
C 1.841 -1.287 -1.480
H -1.779 1.546 -0.215
O -1.070 3.030 1.072
C -0.854 1.920 0.226
C -0.680 -1.309 -0.296
H 0.770 2.194 1.929
C 0.241 -0.321 0.046
O 1.014 1.319 1.602
H 2.217 0.442 -0.266
C 0.905 -2.252 -1.804
H 2.815 -1.307 -1.945
H -0.184 2.249 -0.565
F 1.231 -3.194 -2.700
C -0.353 -2.285 -1.230
H -1.653 -1.334 0.176
C -0.139 0.795 0.994
N -1.870 0.017 2.831
H -1.822 2.843 1.641
C -1.082 0.312 2.037
C 1.500 -0.314 -0.548